**Reaction enthalpies from bond strengths (calculated, isolated molecules, 298.15 K, bond dissociation enthalpies in kJ/mol, ±2 kJ/mol)**

C=NCc1ccc(F)cc1 + methane (C) → CC=NCc1ccc(F)cc1 + hydrogen ([H][H])
Broken: C-H in C=NCc1ccc(F)cc1 407.6, C-H in methane (C) 438.0
Formed: C-C in CC=NCc1ccc(F)cc1 382.7, H-H in hydrogen ([H][H]) 435.4
ΔH = 845.6 - 818.1 = 27.5 kJ/mol